One bond to hydrogen stretched or pressed, calculated positions (Å) and forces (kcal/mol/Å, ±0.2). Atoms in the order of the SMILES, hydrogens last

| molecule | bond | relaxed length (Å) | length (Å) | force on H, away from its neighbour (kcal/mol/Å) | energy above the relaxed shape (kcal/mol) |
| --- | --- | --- | --- | --- | --- |
| CC[C@@H](F)Cc1ccc(F)cc1 | C12–H24 | 1.081 | 1.298 | -96.9 | 12.8 |

CC[C@@H](F)Cc1ccc(F)cc1

atom x y z Fx Fy Fz
C1 -1.659 -0.707 3.398 0.8 -0.4 -0.1
C2 -0.315 -0.494 2.717 -0.1 -0.3 0.8
C3 -0.448 -0.212 1.239 -0.5 0.4 -0.5
F4 -1.222 0.942 1.079 -0.3 -0.4 0.5
C5 0.886 0.018 0.550 0.5 -1.2 -0.2
C6 0.758 0.220 -0.934 -0.5 4.1 5.1
C7 0.960 -0.839 -1.818 -0.4 1.0 -1.0
C8 0.811 -0.672 -3.191 0.0 -0.2 -0.5
C9 0.455 0.575 -3.666 0.1 -1.3 1.2
F10 0.310 0.748 -4.990 0.0 0.4 0.1
C11 0.245 1.651 -2.823 -1.2 5.7 1.5
C12 0.400 1.464 -1.456 -13.2 66.3 53.7
H13 -2.292 0.169 3.281 -0.3 0.5 0.0
H14 -2.182 -1.561 2.967 -0.1 -0.2 -0.2
H15 -1.530 -0.896 4.462 0.0 0.0 0.0
H16 0.314 -1.379 2.835 -0.2 0.3 0.1
H17 0.217 0.341 3.179 0.0 -0.1 -0.1
H18 -0.998 -1.016 0.741 0.1 0.0 0.1
H19 1.358 0.884 1.015 0.0 0.3 -0.3
H20 1.520 -0.848 0.751 -0.2 0.2 -0.1
H21 1.244 -1.810 -1.432 -0.1 0.3 0.2
H22 0.970 -1.485 -3.883 0.0 -0.1 0.0
H23 -0.033 2.610 -3.238 0.3 -0.9 0.1
H24 0.198 2.459 -0.648 15.2 -74.3 -60.3